Calculated electron affinities of radicals (gas phase, 298.15 K, ±1.9 kJ/mol)

radical: anion; electron affinity (kJ/mol)
- N#Cc1cc(C[NH])no1: N#Cc1cc(C[NH-])no1; 161.7
- Fc1cc([S])no1: Fc1cc([S-])no1; 291.2